Effects of one substituent (calculated, isolated molecules, 298.15 K, ±3 kJ/mol)

**Bond dissociation enthalpy**

substituent: molecule; product; bond dissociation enthalpy (kJ/mol)
H: CC(=O)OCC(=O)Nc1ccccc1; CC(=O)OCC(=O)Nc1[c]cccc1 + [H]; 473.0
ethyl: CCc1cccc(NC(=O)COC(C)=O)c1; CCc1cc[c]c(NC(=O)COC(C)=O)c1 + [H]; 473.9
methyl: CC(=O)OCC(=O)Nc1cccc(C)c1; CC(=O)OCC(=O)Nc1[c]ccc(C)c1 + [H]; 474.3
methylsulfonyl: CC(=O)OCC(=O)Nc1cccc(S(C)(=O)=O)c1; CC(=O)OCC(=O)Nc1[c]ccc(S(C)(=O)=O)c1 + [H]; 475.1
ethynyl: C#Cc1cccc(NC(=O)COC(C)=O)c1; C#Cc1cc[c]c(NC(=O)COC(C)=O)c1 + [H]; 475.6
carboxy: CC(=O)OCC(=O)Nc1cccc(C(=O)O)c1; CC(=O)OCC(=O)Nc1[c]ccc(C(=O)O)c1 + [H]; 475.6
carbamoyl: CC(=O)OCC(=O)Nc1cccc(C(N)=O)c1; CC(=O)OCC(=O)Nc1[c]ccc(C(N)=O)c1 + [H]; 475.8
isopropyl: CC(=O)OCC(=O)Nc1cccc(C(C)C)c1; CC(=O)OCC(=O)Nc1[c]ccc(C(C)C)c1 + [H]; 475.8
aminomethyl: CC(=O)OCC(=O)Nc1cccc(CN)c1; CC(=O)OCC(=O)Nc1[c]ccc(CN)c1 + [H]; 475.8
tert-butyl: CC(=O)OCC(=O)Nc1cccc(C(C)(C)C)c1; CC(=O)OCC(=O)Nc1[c]ccc(C(C)(C)C)c1 + [H]; 476.0
mercapto: CC(=O)OCC(=O)Nc1cccc(S)c1; CC(=O)OCC(=O)Nc1[c]ccc(S)c1 + [H]; 476.5
methylthio: CSc1cccc(NC(=O)COC(C)=O)c1; CSc1cc[c]c(NC(=O)COC(C)=O)c1 + [H]; 476.7
cyclopropyl: CC(=O)OCC(=O)Nc1cccc(C2CC2)c1; CC(=O)OCC(=O)Nc1[c]ccc(C2CC2)c1 + [H]; 476.8
chloro: CC(=O)OCC(=O)Nc1cccc(Cl)c1; CC(=O)OCC(=O)Nc1[c]ccc(Cl)c1 + [H]; 476.9
bromo: CC(=O)OCC(=O)Nc1cccc(Br)c1; CC(=O)OCC(=O)Nc1[c]ccc(Br)c1 + [H]; 476.9
trifluoromethyl: CC(=O)OCC(=O)Nc1cccc(C(F)(F)F)c1; CC(=O)OCC(=O)Nc1[c]ccc(C(F)(F)F)c1 + [H]; 477.1
cyano: CC(=O)OCC(=O)Nc1cccc(C#N)c1; CC(=O)OCC(=O)Nc1[c]ccc(C#N)c1 + [H]; 477.2
acetoxy: CC(=O)OCC(=O)Nc1cccc(OC(C)=O)c1; CC(=O)OCC(=O)Nc1[c]ccc(OC(C)=O)c1 + [H]; 477.4
amino: CC(=O)OCC(=O)Nc1cccc(N)c1; CC(=O)OCC(=O)Nc1[c]ccc(N)c1 + [H]; 477.9
fluoro: CC(=O)OCC(=O)Nc1cccc(F)c1; CC(=O)OCC(=O)Nc1[c]ccc(F)c1 + [H]; 478.0

aminomethyl: CC(=O)c1ccc(CN)[nH]1; CC(=O)c1[c]cc(CN)[nH]1 + [H]; 497.6
benzyl: CC(=O)c1ccc(Cc2ccccc2)[nH]1; CC(=O)c1[c]cc(Cc2ccccc2)[nH]1 + [H]; 497.8
amino: CC(=O)c1ccc(N)[nH]1; CC(=O)c1[c]cc(N)[nH]1 + [H]; 497.8
methoxy: COc1ccc(C(C)=O)[nH]1; COc1c[c]c(C(C)=O)[nH]1 + [H]; 497.9
isopropyl: CC(=O)c1ccc(C(C)C)[nH]1; CC(=O)c1[c]cc(C(C)C)[nH]1 + [H]; 498.0
mercapto: CC(=O)c1ccc(S)[nH]1; CC(=O)c1[c]cc(S)[nH]1 + [H]; 498.1
methyl: CC(=O)c1ccc(C)[nH]1; CC(=O)c1[c]cc(C)[nH]1 + [H]; 498.3
hydroxymethyl: CC(=O)c1ccc(CO)[nH]1; CC(=O)c1[c]cc(CO)[nH]1 + [H]; 498.7
phenyl: CC(=O)c1ccc(-c2ccccc2)[nH]1; CC(=O)c1[c]cc(-c2ccccc2)[nH]1 + [H]; 498.8
bromo: CC(=O)c1ccc(Br)[nH]1; CC(=O)c1[c]cc(Br)[nH]1 + [H]; 498.9
chloro: CC(=O)c1ccc(Cl)[nH]1; CC(=O)c1[c]cc(Cl)[nH]1 + [H]; 499.3
fluoro: CC(=O)c1ccc(F)[nH]1; CC(=O)c1[c]cc(F)[nH]1 + [H]; 499.3
vinyl: C=Cc1ccc(C(C)=O)[nH]1; C=Cc1c[c]c(C(C)=O)[nH]1 + [H]; 499.3
acetamido: CC(=O)Nc1ccc(C(C)=O)[nH]1; CC(=O)Nc1c[c]c(C(C)=O)[nH]1 + [H]; 499.3
acetoxy: CC(=O)Oc1ccc(C(C)=O)[nH]1; CC(=O)Oc1c[c]c(C(C)=O)[nH]1 + [H]; 499.5
methoxycarbonyl: COC(=O)c1ccc(C(C)=O)[nH]1; COC(=O)c1c[c]c(C(C)=O)[nH]1 + [H]; 499.5
carboxy: CC(=O)c1ccc(C(=O)O)[nH]1; CC(=O)c1[c]cc(C(=O)O)[nH]1 + [H]; 500.0
methylsulfonyl: CC(=O)c1ccc(S(C)(=O)=O)[nH]1; CC(=O)c1[c]cc(S(C)(=O)=O)[nH]1 + [H]; 500.1
trifluoromethyl: CC(=O)c1ccc(C(F)(F)F)[nH]1; CC(=O)c1[c]cc(C(F)(F)F)[nH]1 + [H]; 501.3
cyano: CC(=O)c1ccc(C#N)[nH]1; CC(=O)c1[c]cc(C#N)[nH]1 + [H]; 502.0

**Hydration of the carbonyl group with O**

substituent: molecule; product; reaction enthalpy (kJ/mol)
benzyl: O=CCC([SiH3])CCc1ccccc1; OC(O)CC([SiH3])CCc1ccccc1; -29.9
cyclopropyl: O=CCC([SiH3])CC1CC1; OC(O)CC([SiH3])CC1CC1; -27.9
H: CC([SiH3])CC=O; CC([SiH3])CC(O)O; -27.8
4-pyridyl: O=CCC([SiH3])Cc1ccncc1; OC(O)CC([SiH3])Cc1ccncc1; -27.2
4-nitrophenyl: O=CCC([SiH3])Cc1ccc([N+](=O)[O-])cc1; O=[N+]([O-])c1ccc(CC([SiH3])CC(O)O)cc1; -26.8
methyl: CCC([SiH3])CC=O; CCC([SiH3])CC(O)O; -26.7
cyano: N#CCC([SiH3])CC=O; N#CCC([SiH3])CC(O)O; -25.7